Geometry and vibrations, computed (gas phase, Å, at the energy minimum):

CC(C)(C/C=C\[C@@]12CCCC[C@H]1OCC2)Oc1onc(NN)c1F, C17H26FN3O3

50
CC(C)(C/C=C\[C@@]12CCCC[C@H]1OCC2)Oc1onc(NN)c1F
H 2.1336 4.3692 5.4227
C -1.6815 1.7076 0.6141
C -2.2049 -2.6879 -2.4896
H -3.2430 1.1178 -0.7273
C 2.3480 -1.7036 -1.4831
F 1.2917 0.6805 2.7048
N 0.4967 3.9807 3.6581
H 2.6560 -3.2738 -2.9214
H -1.7344 3.1794 -0.9367
O -1.2787 -3.7210 -2.1172
H -0.8526 -0.7475 1.4959
N 2.6314 3.0514 4.0170
C -0.5837 0.8357 0.0036
C -0.6397 -0.5969 0.4440
H 2.2496 -1.6081 -0.3989
H -3.1598 0.1484 0.7495
H -1.9575 -0.5303 -2.1909
H 1.2885 -1.0105 -3.2357
H -2.2855 3.7762 0.6378
N 2.9573 4.1240 4.8803
C 0.0145 -3.1671 -2.2671
H 0.2670 -3.1261 -3.3395
H -0.6679 0.9192 -1.0801
H 3.2791 -1.2076 -1.7611
C -0.1328 -1.7183 -1.7937
H 0.3845 1.2721 0.2725
C 0.7250 1.8643 2.9316
H 0.9270 -3.9848 -0.5010
C -3.0649 1.1547 0.3471
H 3.1576 4.9242 4.2947
H -0.5493 -2.6430 0.1793
H -2.9701 -2.6383 -1.7160
H 3.0032 2.1792 4.3540
C 1.1141 -3.9303 -1.5742
H 1.1434 0.0548 -1.8464
C -1.5561 3.1421 0.1375
H -3.8178 1.7925 0.8061
C 1.1650 -0.9916 -2.1480
C -1.4008 -1.3754 -2.5902
C -0.5303 2.2700 2.6289
H 3.2460 -3.6609 -1.3173
H -2.6782 -2.9471 -3.4375
H -0.5601 3.5397 0.3307
H -1.1361 -1.1616 -3.6273
O -0.6956 3.5367 3.0514
C 2.4252 -3.1866 -1.8557
O -1.5724 1.6608 2.0834
C -0.4450 -1.6825 -0.3108
C 1.3339 2.9720 3.5720
H 1.1606 -4.9523 -1.9504

Frequencies (harmonic, cm-1): 13, 26, 27, 49, 66, 86, 107, 110, 123, 137, 168, 182, 195, 201, 209, 227, 250, 262, 271, 280, 304, 331, 335, 340, 353, 370, 392, 406, 419, 428, 457, 471, 491, 534, 548, 565, 586, 602, 650, 667, 689, 693, 714, 735, 759, 782, 807, 808, 822, 834, 855, 886, 890, 928, 940, 949, 951, 953, 962, 972, 981, 996, 1006, 1019, 1034, 1055, 1063, 1079, 1107, 1112, 1116, 1128, 1153, 1169, 1181, 1196, 1210, 1217, 1224, 1233, 1238, 1249, 1265, 1279, 1288, 1308, 1314, 1320, 1330, 1347, 1352, 1359, 1364, 1368, 1380, 1386, 1391, 1412, 1425, 1433, 1444, 1455, 1475, 1485, 1489, 1492, 1493, 1496, 1500, 1504, 1511, 1512, 1529, 1559, 1593, 1699, 1705, 1748, 2928, 3017, 3019, 3023, 3034, 3042, 3042, 3048, 3051, 3055, 3081, 3086, 3089, 3091, 3100, 3102, 3120, 3121, 3128, 3135, 3140, 3153, 3174, 3457, 3555, 3604
Zero-point energy: 267.8 kcal/mol
Entropy at 298.15 K (vibrations below 60 cm^-1 counted as 60): 663.9 J/(mol K)
Rotational constants (GHz): 0.437, 0.120, 0.102

CC(C)(C/C=N/O)[C@@]1(Br)CCCC[C@@H]1S(=O)(=O)Nc1ccccc1, C17H25BrN2O3S

49
CC(C)(C/C=N/O)[C@@]1(Br)CCCC[C@@H]1S(=O)(=O)Nc1ccccc1
H 1.2386 -0.4306 -1.2639
H 3.7684 -1.5964 1.1633
N -2.7011 -0.4771 -1.1424
H -3.7713 3.7817 -2.3628
C 0.9882 0.9360 2.2250
C -0.7092 0.0054 0.6634
S -1.5066 -1.2816 -0.3375
C 3.0230 -0.9500 1.6272
C -0.0851 1.7014 2.9844
H -0.9750 2.6904 1.2938
H 2.9533 -0.6509 -0.9402
H 0.3520 2.6229 3.3712
H -2.6321 0.9669 0.8138
N 3.2868 -3.7564 -0.5021
H 1.4008 1.5852 1.4459
C -2.4642 0.6876 -1.9164
H 0.4577 -2.8133 0.4707
H 3.4291 0.0597 1.6577
H 2.8620 -1.3032 2.6459
H 4.5592 -4.6697 -1.5150
C -3.1123 2.9366 -2.5020
H 1.8123 -2.8926 -1.6361
C -1.8019 0.7192 1.4710
C 1.5098 -2.5654 0.5623
H -1.9279 3.8918 -4.0172
C 2.2140 -3.0844 -0.6448
H -0.3364 0.6975 -0.1008
H -0.4113 1.1138 3.8431
Br -0.0439 -1.5662 3.0106
C -1.4398 0.7352 -2.8617
H -0.4522 1.9293 -4.3315
C -1.2724 2.0029 2.0918
C 1.7366 -1.0403 0.7935
H 1.8844 -3.0994 1.4336
O -0.5904 -1.7363 -1.3335
H -3.5479 -0.4577 -0.5931
H -0.8161 -0.1312 -3.0179
H -2.0683 2.4914 2.6547
C -1.2482 1.8966 -3.6013
C -3.2990 1.7904 -1.7395
H 2.1421 0.7792 -0.3361
H -4.0985 1.7471 -1.0104
C 2.0157 -0.2881 -0.5198
O -2.1919 -2.2012 0.5081
C 0.5297 -0.3656 1.5366
C -2.0787 2.9986 -3.4291
O 3.7939 -4.1446 -1.7571
H -2.1749 0.0431 2.2406
H 1.7995 0.6921 2.9042

Frequencies (harmonic, cm-1): 16, 31, 38, 44, 58, 82, 122, 132, 145, 156, 167, 175, 186, 200, 208, 229, 268, 275, 295, 303, 312, 322, 325, 351, 352, 364, 367, 380, 391, 415, 421, 448, 471, 477, 504, 516, 524, 552, 566, 591, 613, 626, 636, 653, 708, 754, 766, 772, 811, 839, 849, 860, 880, 899, 908, 916, 928, 941, 960, 961, 976, 987, 992, 1007, 1008, 1018, 1033, 1036, 1051, 1064, 1085, 1099, 1105, 1117, 1135, 1162, 1174, 1189, 1192, 1201, 1213, 1232, 1237, 1249, 1268, 1276, 1288, 1303, 1305, 1316, 1332, 1347, 1349, 1375, 1380, 1385, 1390, 1402, 1409, 1423, 1436, 1440, 1475, 1490, 1493, 1494, 1500, 1506, 1509, 1513, 1522, 1531, 1533, 1640, 1651, 1700, 3019, 3023, 3028, 3035, 3048, 3049, 3069, 3084, 3088, 3097, 3108, 3113, 3121, 3127, 3135, 3135, 3158, 3162, 3169, 3190, 3199, 3212, 3227, 3582, 3846
Zero-point energy: 256.8 kcal/mol
Entropy at 298.15 K (vibrations below 60 cm^-1 counted as 60): 671.6 J/(mol K)
Rotational constants (GHz): 0.247, 0.153, 0.120

CC(C)(C/C=N/O)[C@@]1(Br)CCCC[C@H]1S(=O)(=O)Nc1ccccc1, C17H25BrN2O3S

49
CC(C)(C/C=N/O)[C@@]1(Br)CCCC[C@H]1S(=O)(=O)Nc1ccccc1
H 0.9371 1.6468 0.8023
H 0.7825 3.1159 -0.1120
H 0.1683 3.0867 -2.4396
S 1.4469 -0.9330 0.9056
H -2.1408 -0.0254 2.8910
N -0.8451 2.1930 2.3519
O -1.8993 2.7108 3.1191
N 0.1074 -0.6976 1.7988
H -1.5688 3.4475 0.9068
Br 0.1364 0.0145 -3.4044
H -1.5126 0.0350 0.1342
C -3.3170 -3.1176 2.1466
C 3.3784 -0.9631 -1.7091
C -0.7052 2.5956 -2.0144
H 1.9861 2.1470 -2.3183
H -2.4098 1.4263 -0.4421
C -1.0280 -2.8587 1.3973
H -1.9360 0.1680 -1.5733
C 3.2058 0.3741 -2.4165
C -1.0096 -1.5567 1.8974
O 2.3252 0.1463 1.2366
O 1.8674 -2.2790 1.1222
C 2.0466 -1.6966 -1.6028
H -1.2860 3.3548 -1.4876
H -4.1619 -1.4057 3.1338
C -3.2901 -1.8204 2.6476
H -0.1485 -3.2815 0.9396
H -4.2061 -3.7231 2.2425
C -2.1839 -3.6236 1.5240
C 2.1317 1.2295 -1.7501
H 1.6677 -1.9160 -2.5982
H 3.7956 -0.8032 -0.7133
C -2.1493 -1.0417 2.5211
H 0.0239 -1.4016 -0.8852
H -1.3163 2.2141 -2.8268
H 2.9408 0.2061 -3.4612
C 0.2292 2.2416 0.2384
C -1.6131 0.7261 -0.6954
H 2.4821 1.5064 -0.7539
C 0.9736 -0.8605 -0.8707
H -1.7168 2.3650 3.9962
H 4.0865 -1.5878 -2.2540
H -2.1858 -4.6315 1.1337
C -0.3277 1.4939 -1.0101
H -0.0282 0.2570 2.1226
H 2.1671 -2.6416 -1.0826
C -0.8277 2.7014 1.1836
C 0.7832 0.5323 -1.5627
H 4.1440 0.9300 -2.4087

Frequencies (harmonic, cm-1): 35, 39, 51, 69, 76, 89, 122, 152, 160, 164, 177, 180, 195, 213, 228, 232, 240, 254, 272, 281, 300, 309, 328, 334, 340, 344, 352, 390, 410, 412, 430, 434, 460, 488, 497, 516, 530, 580, 584, 618, 625, 632, 638, 666, 706, 715, 762, 764, 813, 827, 848, 853, 860, 886, 915, 917, 919, 935, 947, 955, 962, 985, 990, 1002, 1009, 1017, 1035, 1047, 1055, 1066, 1074, 1095, 1104, 1112, 1141, 1164, 1174, 1183, 1190, 1206, 1208, 1222, 1240, 1252, 1264, 1283, 1297, 1312, 1315, 1320, 1324, 1350, 1356, 1373, 1384, 1392, 1397, 1403, 1410, 1429, 1442, 1457, 1476, 1492, 1494, 1501, 1501, 1510, 1511, 1513, 1522, 1534, 1537, 1641, 1653, 1701, 3042, 3046, 3048, 3049, 3052, 3057, 3059, 3084, 3093, 3102, 3108, 3115, 3117, 3124, 3145, 3152, 3179, 3182, 3184, 3191, 3200, 3212, 3234, 3445, 3832
Zero-point energy: 257.0 kcal/mol
Entropy at 298.15 K (vibrations below 60 cm^-1 counted as 60): 665.9 J/(mol K)
Rotational constants (GHz): 0.254, 0.156, 0.140

CC(C)(C/C=N/O)c1ccccc1/C=N\O, C12H16N2O2

32
CC(C)(C/C=N/O)c1ccccc1/C=N\O
H 0.4629 -3.0688 1.1352
H 2.4421 -1.8295 1.1386
H -2.0831 0.0455 -3.2899
C -2.2756 1.6419 0.4324
H -1.1053 -2.4163 0.6964
C -1.6976 2.7283 1.0716
C 1.4044 -0.1105 -1.6332
H 0.8350 0.8039 -1.7801
H 0.0708 3.4381 2.0597
O 2.9864 0.9817 -2.7110
H -0.1534 -1.5114 -1.3928
C -2.3548 -0.6317 -0.4116
H 3.8801 0.7784 -2.9940
H 1.8104 -0.7108 2.3462
C -1.5858 0.4376 0.2774
H -3.2790 1.7182 0.0355
C -0.2724 0.2991 0.7682
O -1.8426 0.2421 -2.3813
H -0.3896 -2.0052 2.2593
N 2.5971 -0.2090 -2.0689
C 0.5500 -0.9821 0.5921
H 1.2918 1.3555 1.7893
H 1.4519 -2.1261 -1.0008
C 1.9153 -0.8853 1.2754
C 0.2860 1.4118 1.4051
N -2.5523 -0.7343 -1.6696
H -2.8943 -1.3716 0.1663
C 0.7917 -1.2622 -0.9108
H 2.5374 -0.1002 0.8488
H -2.2476 3.6519 1.1799
C -0.1734 -2.1859 1.2062
C -0.4066 2.6067 1.5606

Frequencies (harmonic, cm-1): 32, 46, 61, 85, 96, 134, 167, 200, 220, 246, 249, 275, 306, 324, 350, 362, 381, 397, 410, 443, 452, 486, 508, 545, 578, 615, 621, 682, 723, 772, 778, 852, 873, 894, 901, 906, 939, 951, 958, 969, 974, 991, 1003, 1038, 1070, 1099, 1110, 1150, 1182, 1186, 1216, 1223, 1239, 1280, 1294, 1311, 1322, 1329, 1343, 1378, 1402, 1423, 1439, 1475, 1483, 1493, 1502, 1512, 1522, 1525, 1616, 1646, 1695, 1702, 3036, 3039, 3059, 3106, 3112, 3114, 3124, 3132, 3141, 3173, 3180, 3190, 3207, 3227, 3834, 3847
Zero-point energy: 166.5 kcal/mol
Entropy at 298.15 K (vibrations below 60 cm^-1 counted as 60): 526.2 J/(mol K)
Rotational constants (GHz): 0.607, 0.429, 0.400

CC(C)(C/C=N\O)c1ccccc1/C=N/O, C12H16N2O2

32
CC(C)(C/C=N\O)c1ccccc1/C=N/O
O 0.4455 -2.5880 2.9566
C -0.3772 -1.6626 -1.6385
C 0.2967 1.3743 -0.7723
H -3.1569 2.7426 0.2993
C 1.6469 0.9619 -1.1963
H 0.8100 3.4082 -1.1554
N 2.6520 1.6687 -0.8469
H -0.2212 -2.7393 -1.5594
H 0.8770 -2.4544 0.6898
H -1.7545 -1.3738 1.4995
H -2.5517 -1.6558 -0.0594
H 4.5031 1.7237 -1.0466
C 0.8871 -0.6914 1.8790
H 0.4331 -1.2508 -2.2349
C -1.9260 1.0100 0.0443
H 1.8072 0.0901 -1.8204
H 1.7101 -1.0802 -0.0157
H -1.3889 4.3172 -0.4679
H -1.3814 -2.8147 0.5627
C -1.2025 3.2538 -0.4277
O 3.8272 1.1406 -1.3990
H 1.0896 0.3726 1.9145
C 0.8287 -1.3764 0.5512
H 0.3751 -2.8242 3.8834
C -2.1863 2.3749 -0.0023
N 0.7181 -1.2088 3.0335
H -1.3084 -1.4912 -2.1786
C 0.0291 2.7465 -0.8101
C -0.6945 0.4679 -0.3339
H -2.7080 0.3584 0.3991
C -0.4648 -1.0466 -0.2358
C -1.6145 -1.7531 0.4879

Frequencies (harmonic, cm-1): 31, 40, 68, 92, 101, 137, 174, 179, 205, 224, 256, 282, 330, 335, 362, 370, 380, 397, 415, 431, 438, 510, 515, 549, 561, 606, 646, 668, 725, 768, 775, 846, 881, 892, 908, 918, 936, 951, 956, 963, 973, 987, 1004, 1036, 1071, 1082, 1106, 1148, 1178, 1184, 1214, 1231, 1239, 1285, 1305, 1317, 1320, 1326, 1349, 1394, 1404, 1424, 1440, 1480, 1487, 1492, 1504, 1511, 1522, 1526, 1614, 1646, 1672, 1711, 3036, 3039, 3078, 3108, 3116, 3122, 3128, 3133, 3158, 3171, 3186, 3199, 3211, 3230, 3843, 3850
Zero-point energy: 166.7 kcal/mol
Entropy at 298.15 K (vibrations below 60 cm^-1 counted as 60): 525.2 J/(mol K)
Rotational constants (GHz): 0.594, 0.433, 0.331

CC(C)(C/C=N/O)c1noc(CO/C=N/O)n1, C9H14N4O4

31
CC(C)(C/C=N/O)c1noc(CO/C=N/O)n1
H -2.7837 -0.9836 -2.4365
N -1.6704 2.5091 -2.6690
N 0.7671 -3.0998 2.5911
H -1.9963 0.1854 -3.5260
O 0.1068 -0.4799 -2.3230
O 0.5147 -4.3976 2.1180
O -1.5157 3.9076 -2.6833
C 0.5081 -0.1511 -0.2583
H 0.8911 -0.6776 3.0921
C -2.7682 2.2054 -2.1086
C -1.0005 -0.1097 -1.6838
H 3.1967 0.0231 0.2450
N 1.1221 -0.5111 -1.3502
O -3.1584 0.9267 -1.9746
H 1.7631 2.0571 0.7237
C 0.3892 -0.7831 2.1304
H -0.3037 -2.5525 0.9337
H 0.1686 1.8661 1.4660
H 2.6564 -1.5810 0.7347
H -3.4707 2.9183 -1.6983
C 1.1859 1.4776 1.4435
H 3.1059 -0.3947 1.9634
C 1.1943 -0.0070 1.0678
H -0.6607 4.0122 -3.1040
C 2.6266 -0.5243 0.9932
N -0.8411 0.1038 -0.4208
C -2.2562 -0.0347 -2.4915
H 1.6325 1.6082 2.4293
H 0.9570 -4.9450 2.7699
C 0.2425 -2.2336 1.8194
H -0.6030 -0.3343 2.2067

Frequencies (harmonic, cm-1): 13, 28, 40, 50, 76, 107, 110, 157, 174, 206, 217, 236, 268, 278, 281, 295, 307, 330, 353, 366, 373, 399, 410, 467, 487, 517, 580, 621, 658, 694, 774, 797, 847, 906, 919, 946, 952, 964, 973, 994, 995, 1005, 1018, 1044, 1052, 1067, 1108, 1187, 1204, 1244, 1245, 1258, 1272, 1286, 1300, 1328, 1346, 1390, 1405, 1427, 1431, 1442, 1453, 1476, 1487, 1491, 1495, 1506, 1513, 1561, 1639, 1705, 1708, 3036, 3045, 3050, 3079, 3105, 3116, 3117, 3124, 3125, 3134, 3139, 3200, 3845, 3857
Zero-point energy: 153.3 kcal/mol
Entropy at 298.15 K (vibrations below 60 cm^-1 counted as 60): 565.0 J/(mol K)
Rotational constants (GHz): 0.831, 0.239, 0.217